**Conformers (calculated, isolated molecules, atoms numbered as in the SMILES, hydrogens last, ±0.4 kJ/mol)**

CS[C@]12CCCO[C@@H]1C[C@H](Cl)CCC2:

conformer	shape	ΔE (kJ/mol)
1	C1-S2-C3-C4 -59°; S2 on C3 axial; C14 on C3 equatorial; C9 on C8 equatorial	0.0
2	C1-S2-C3-C4 87°; S2 on C3 axial; C14 on C3 equatorial; C9 on C8 equatorial	3.6
3	C1-S2-C3-C4 80°; S2 on C3 axial; C14 on C3 equatorial; C9 on C8 equatorial	8.7
4	C1-S2-C3-C4 91°; S2 on C3 axial; C14 on C3 equatorial; C9 on C8 equatorial	14.0

C[S@](=O)[C@H]1C[C@H]1/C=C/Oc1ccccc1:

conformer	shape	ΔE (kJ/mol)
1	C1-S2-C4-C5 109°; C5-C6-C7-C8 -15°; C7-C8-O9-C10 -148°; C8-O9-C10-C11 -153°	0.0
2	C1-S2-C4-C5 -156°; C5-C6-C7-C8 -19°; C7-C8-O9-C10 -144°; C8-O9-C10-C11 31°	8.0
3	C1-S2-C4-C5 -155°; C5-C6-C7-C8 -30°; C7-C8-O9-C10 -11°; C8-O9-C10-C11 109°	10.0
4	C1-S2-C4-C5 -156°; C5-C6-C7-C8 -27°; C7-C8-O9-C10 -6°; C8-O9-C10-C11 104°	10.1

C[S@](=O)[C@H]1C[C@H]1/C=C\Oc1ccccc1:

conformer	shape	ΔE (kJ/mol)
1	C1-S2-C4-C5 92°; C5-C6-C7-C8 -147°; C7-C8-O9-C10 -150°; C8-O9-C10-C11 26°	0.0
2	C1-S2-C4-C5 92°; C5-C6-C7-C8 -153°; C7-C8-O9-C10 149°; C8-O9-C10-C11 -28°	0.0
3	C1-S2-C4-C5 -153°; C5-C6-C7-C8 -169°; C7-C8-O9-C10 153°; C8-O9-C10-C11 -31°	2.1
4	C1-S2-C4-C5 -154°; C5-C6-C7-C8 178°; C7-C8-O9-C10 156°; C8-O9-C10-C11 -31°	2.3

C[S@](=O)[C@@H]1C[C@H]1/C=C\Oc1ccccc1:

conformer	shape	ΔE (kJ/mol)
1	C1-S2-C4-C5 143°; C5-C6-C7-C8 -174°; C7-C8-O9-C10 155°; C8-O9-C10-C11 -28°	0.0
2	C1-S2-C4-C5 148°; C5-C6-C7-C8 119°; C7-C8-O9-C10 -145°; C8-O9-C10-C11 26°	0.7
3	C1-S2-C4-C5 142°; C5-C6-C7-C8 177°; C7-C8-O9-C10 -141°; C8-O9-C10-C11 24°	1.1
4	C1-S2-C4-C5 146°; C5-C6-C7-C8 112°; C7-C8-O9-C10 143°; C8-O9-C10-C11 156°	1.7

O=C([C@H]1CCS[C@H]2CCNC[C@@H]21)n1ncnn1:

conformer	shape	ΔE (kJ/mol)
1	O1-C2-C3-C4 -91°; O1-C2-N13-N14 1°; C2 on C3 equatorial; C8 on C7 equatorial; C11 on C12 equatorial; S6 on C7 equatorial; C3 on C12 equatorial	0.0
2	O1-C2-C3-C4 -92°; O1-C2-N13-N14 -180°; C2 on C3 equatorial; C8 on C7 equatorial; C11 on C12 equatorial; S6 on C7 equatorial; C3 on C12 equatorial	2.7
3	O1-C2-C3-C4 -52°; O1-C2-N13-N14 -180°; C2 on C3 equatorial; C8 on C7 equatorial; C11 on C12 equatorial; S6 on C7 equatorial; C3 on C12 equatorial	4.5
4	O1-C2-C3-C4 113°; O1-C2-N13-N14 -178°; C2 on C3 equatorial; C8 on C7 equatorial; C11 on C12 equatorial; S6 on C7 equatorial; C3 on C12 equatorial	8.6
5	O1-C2-C3-C4 112°; O1-C2-N13-N14 0°; C2 on C3 equatorial; C8 on C7 equatorial; C11 on C12 equatorial; S6 on C7 equatorial; C3 on C12 equatorial	8.6

O=C([C@H]1CCS[C@@H]2CCNC[C@H]21)n1ncnn1:

conformer	shape	ΔE (kJ/mol)
1	O1-C2-C3-C4 -94°; O1-C2-N13-N14 3°; C2 on C3 axial; C8 on C7 equatorial; C11 on C12 equatorial; S6 on C7 equatorial; C3 on C12 equatorial	0.0
2	O1-C2-C3-C4 -96°; O1-C2-N13-N14 -177°; C2 on C3 axial; C8 on C7 equatorial; C11 on C12 equatorial; S6 on C7 equatorial; C3 on C12 equatorial	2.3
3	O1-C2-C3-C4 -43°; O1-C2-N13-N14 -4°	18.3
4	O1-C2-C3-C4 -43°; O1-C2-N13-N14 177°	21.1
5	O1-C2-C3-C4 -21°; O1-C2-N13-N14 -6°	21.3